# Deprotonation enthalpies of CC(C)(C)CC(N)CF, computed (isolated molecules, 298.15 K, ±0.5 kcal/mol)

ion formed: atom, deprotonation enthalpy (kcal/mol)
- CC(C)(C)CC([NH-])CF: N, 383.7